Relaxed molecules: calculated positions (Å); atoms in no particular order

16
C5H7NO3
H -0.897 0.381 1.819
C 0.815 0.601 2.643
N -1.737 -0.543 -2.415
H -2.218 -1.299 -1.948
H 0.127 0.393 -2.417
C 1.085 0.022 0.112
O -0.509 0.594 2.696
H 2.591 0.341 1.501
O 1.490 0.842 3.612
C 1.520 0.305 1.351
C -0.297 -0.098 -0.405
H 0.170 -1.313 -2.078
H -2.277 0.290 -2.219
H 1.849 -0.145 -0.639
O -1.303 0.033 0.274
C -0.405 -0.403 -1.886

Bonds of each atom but hydrogen, with their lengths:
C2: O7 1.325, O9 1.205, C10 1.501
N3: H4 1.010, H13 1.012, C16 1.440
C6: C10 1.343, C11 1.480, H14 1.084
O7: H1 0.982, C2 1.325
O9: C2 1.205
C10: C2 1.501, C6 1.343, H8 1.082
C11: C6 1.480, O15 1.221, C16 1.516
O15: C11 1.221
C16: N3 1.440, H5 1.095, C11 1.516, H12 1.093

Double bonds: C2=O9, C6=C10, C11=O15

C6=C10 Z: C11 and C2 on the same side

SMILES: NCC(=O)/C=C\C(=O)O

Atoms in the order of the SMILES: N3, C16, C11, O15, C6, C10, C2, O9, O7

20
C7H9ClOSSi
H -2.225 -1.712 1.079
H -3.696 0.305 1.677
C 0.645 0.719 -1.619
C 0.540 0.452 -0.249
C 2.021 -1.211 -1.933
H -0.420 2.926 0.234
H -2.586 0.975 2.887
H 2.469 -2.365 -0.185
Cl 2.936 -2.246 -2.975
O -2.060 1.194 0.903
S -1.881 -1.160 2.248
C 1.374 -0.105 -2.467
H 1.445 0.104 -3.524
C -2.650 0.452 1.932
H 0.091 1.585 2.208
H 1.147 -0.907 1.307
C 1.209 -0.671 0.253
H 0.149 1.587 -2.038
C 1.951 -1.502 -0.576
Si -0.458 1.582 0.836

Bonds of each atom but hydrogen, with their lengths:
C3: C4 1.400, C12 1.389, H18 1.084
C4: C3 1.400, C17 1.400, Si20 1.857
C5: Cl9 1.730, C12 1.388, C19 1.390
Cl9: C5 1.730
O10: C14 1.399, Si20 1.650
S11: H1 1.338, C14 1.814
C12: C3 1.389, C5 1.388, H13 1.080
C14: H2 1.087, H7 1.091, O10 1.399, S11 1.814
C17: C4 1.400, H16 1.082, C19 1.389
C19: C5 1.390, H8 1.080, C17 1.389
Si20: C4 1.857, H6 1.473, O10 1.650, H15 1.478

Aromatic bonds: C3:C4, C3:C12, C4:C17, C5:C12, C5:C19, C17:C19

SMILES: SCO[SiH2]c1ccc(Cl)cc1

Atoms in the order of the SMILES: S11, C14, O10, Si20, C4, C3, C12, C5, Cl9, C19, C17